## Geometry (computed, isolated molecules, Å, at the energy minimum)

### C=CCn1c(NC)nc(OC)c1Br, C8H12BrN3O

25
C8H12BrN3O
C -2.49 -1.16 -1.06
C -2.65 -1.37 0.25
C -1.83 -0.73 1.33
N -0.76 0.09 0.82
C 0.43 -0.35 0.34
N 0.75 -1.69 0.36
C 2.04 -2.02 -0.24
N 1.21 0.63 -0.08
C 0.48 1.77 0.13
O 0.94 3.00 -0.15
C 2.20 3.03 -0.80
C -0.74 1.48 0.66
Br -2.15 2.57 1.15
H -1.73 -0.48 -1.43
H -3.12 -1.65 -1.78
H -3.43 -2.05 0.59
H -2.46 -0.11 1.96
H -1.38 -1.50 1.96
H 0.00 -2.27 0.00
H 2.83 -1.53 0.32
H 2.18 -3.10 -0.17
H 2.12 -1.71 -1.28
H 2.97 2.57 -0.18
H 2.16 2.51 -1.75
H 2.42 4.08 -0.96

Rotational constants (GHz): 0.685, 0.516, 0.325

### CC(=O)N(C)[C@H]1NC[C@H](CNc2cnccn2)[C@]2(O)CCC[C@H]2N1, C16H26N6O2

50
C16H26N6O2
C -3.28 -3.88 -0.31
C -3.34 -3.41 1.12
O -4.00 -4.00 1.96
N -2.61 -2.29 1.45
C -2.50 -1.93 2.86
C -1.71 -1.66 0.51
N -1.71 -0.21 0.79
C -1.26 0.58 -0.36
C 0.24 0.91 -0.35
C 0.64 1.31 -1.77
N 1.74 2.26 -1.85
C 1.55 3.56 -1.46
C 2.67 4.41 -1.31
N 2.54 5.68 -0.98
C 1.28 6.13 -0.79
C 0.20 5.29 -0.93
N 0.32 3.99 -1.26
C 1.07 -0.23 0.27
O 0.95 -0.16 1.69
C 2.57 -0.20 -0.02
C 3.02 -1.59 0.42
C 1.94 -2.50 -0.17
C 0.64 -1.66 -0.21
N -0.41 -2.28 0.58
H -2.26 -4.06 -0.62
H -3.85 -4.80 -0.37
H -3.73 -3.15 -0.98
H -1.46 -1.78 3.13
H -3.05 -1.02 3.09
H -2.92 -2.74 3.44
H -2.08 -1.82 -0.50
H -2.66 0.05 1.02
H -1.81 1.53 -0.37
H -1.51 0.07 -1.30
H 0.40 1.78 0.29
H 0.91 0.43 -2.36
H -0.21 1.78 -2.26
H 2.66 1.89 -1.71
H 3.67 4.04 -1.47
H 1.16 7.17 -0.52
H -0.81 5.66 -0.77
H -0.00 -0.05 1.86
H 2.74 -0.10 -1.09
H 3.05 0.62 0.51
H 3.03 -1.65 1.51
H 4.02 -1.84 0.06
H 1.78 -3.41 0.42
H 2.21 -2.81 -1.17
H 0.27 -1.60 -1.24
H -0.10 -2.30 1.55

Rotational constants (GHz): 0.481, 0.118, 0.105

### CC(=O)N(C)[C@H]1NC[C@H](CNc2cnccn2)[C@]2(O)CCC[C@@H]2N1, C16H26N6O2

50
C16H26N6O2
C -2.21 5.08 0.57
C -1.76 3.78 -0.05
O -2.48 3.18 -0.84
N -0.54 3.28 0.29
C 0.31 3.86 1.32
C -0.17 2.02 -0.40
N 1.24 1.77 -0.17
C 1.68 0.45 -0.64
C 1.33 -0.72 0.32
C 0.57 -1.79 -0.45
N 1.46 -2.38 -1.44
C 1.02 -3.28 -2.38
C -0.34 -3.38 -2.76
N -0.74 -4.20 -3.71
C 0.20 -4.96 -4.29
C 1.53 -4.88 -3.90
N 1.95 -4.05 -2.95
C 0.66 -0.25 1.62
O 1.56 0.64 2.29
C 0.37 -1.39 2.62
C -1.11 -1.25 3.02
C -1.75 -0.62 1.78
C -0.72 0.43 1.37
N -0.92 0.87 -0.00
H -1.49 5.88 0.41
H -2.37 4.97 1.64
H -3.15 5.35 0.10
H 0.53 3.13 2.10
H -0.19 4.70 1.77
H 1.26 4.21 0.90
H -0.40 2.18 -1.46
H 1.78 2.48 -0.64
H 1.27 0.22 -1.63
H 2.76 0.52 -0.76
H 2.27 -1.17 0.66
H -0.26 -1.32 -0.96
H 0.16 -2.56 0.21
H 2.39 -2.61 -1.11
H -1.10 -2.77 -2.28
H -0.11 -5.63 -5.07
H 2.28 -5.50 -4.37
H 1.70 1.36 1.65
H 1.05 -1.30 3.46
H 0.54 -2.36 2.16
H -1.20 -0.56 3.86
H -1.56 -2.19 3.30
H -1.86 -1.36 0.99
H -2.73 -0.19 1.97
H -0.79 1.26 2.09
H -1.89 1.05 -0.21

Rotational constants (GHz): 0.405, 0.126, 0.115